# Computed bond dissociation enthalpy by substituent (isolated molecules, 298.15 K, from a machine-learned potential, ±0.5 kcal/mol)

substituent: molecule, product, bond dissociation enthalpy (kcal/mol)
cyclopropyl: O=CCOC(=O)C(O)C1CC1, O=[C]OCC=O + O[CH]C1CC1, 90.9
ethynyl: C#CC(O)C(=O)OCC=O, C#C[CH]O + O=[C]OCC=O, 76.9
isopropyl: CC(C)C(O)C(=O)OCC=O, CC(C)[CH]O + O=[C]OCC=O, 93.1
phenyl: O=CCOC(=O)C(O)c1ccccc1, O=[C]OCC=O + O[CH]c1ccccc1, 79.6
ethyl: CCC(O)C(=O)OCC=O, CC[CH]O + O=[C]OCC=O, 92.9

H: C#Cc1ccccc1, C#Cc1c[c]ccc1 + [H], 112.9
carbamoyl: C#Cc1cccc(C(N)=O)c1, C#Cc1c[c]cc(C(N)=O)c1 + [H], 113.1
2-hydroxyethyl: C#Cc1cccc(CCO)c1, C#Cc1c[c]cc(CCO)c1 + [H], 112.8
chloro: C#Cc1cccc(Cl)c1, C#Cc1c[c]cc(Cl)c1 + [H], 113.1
ethynyl: C#Cc1cccc(C#C)c1, C#Cc1c[c]cc(C#C)c1 + [H], 113.1

mercapto: SC1CCCO1, SC1CC[CH]O1 + [H], 94.7
phenyl: c1ccc(C2CCCO2)cc1, [CH]1CCC(c2ccccc2)O1 + [H], 93.6
hydroxy: OC1CCCO1, OC1CC[CH]O1 + [H], 94.8
bromo: BrC1CCCO1, BrC1CC[CH]O1 + [H], 95.8
tert-butyl: CC(C)(C)C1CCCO1, CC(C)(C)C1CC[CH]O1 + [H], 93.3